# Computed tautomers (isolated molecules, 298.15 K, machine-learned potential, ±0.6 kcal/mol)

{"tautomer_a": "N#CC(S)N=C(O)c1ccccc1", "tautomer_b": "N#CC(S)NC(=O)c1ccccc1", "delta_h_a_to_b_kcal_per_mol": -12.5, "delta_g_a_to_b_kcal_per_mol": -12.8, "b_at_equilibrium": ">99"}